## Geometry of CC(C)C[C@@](COCCBr)(C(=O)O)[C@@H]1CNCC[C@@H]1P(C)C, C16H31BrNO3P, computed (isolated molecules, Å, at the energy minimum)

53
CC(C)C[C@@](COCCBr)(C(=O)O)[C@@H]1CNCC[C@@H]1P(C)C C16H31BrNO3P
C -3.110 0.192 -0.864
O 0.320 -2.336 2.634
C -0.029 1.058 2.041
H 0.510 2.380 3.495
H 0.559 4.145 -0.662
H -2.678 0.471 -1.828
H 2.407 -3.369 -2.028
H -0.809 3.935 -1.765
C 1.866 -4.019 -1.341
C -0.288 3.505 -0.908
H -0.751 -0.647 -1.384
C -1.122 -0.978 -0.414
C 1.336 1.129 -0.064
C -0.432 -1.774 1.886
H 1.581 -4.922 -1.881
C 0.032 -1.123 0.569
H 2.597 2.908 -0.057
O -2.068 -0.030 0.073
H -0.015 -3.060 -1.596
H 2.010 0.524 -0.678
C -0.109 -4.279 0.161
H -4.396 1.065 0.638
H -0.501 0.436 2.799
O -1.737 -1.653 2.197
H -3.382 2.235 -0.240
H 1.635 -1.441 -0.821
H 1.819 -2.284 0.710
H -1.626 -1.941 -0.546
H -2.159 -1.051 1.560
H -0.356 -5.195 -0.377
C 0.731 0.205 1.020
H 3.087 1.647 1.063
C 1.488 2.255 -2.627
C 0.640 -3.321 -0.759
H 0.502 -4.540 1.024
H 1.947 1.353 -3.031
C 1.521 2.886 1.803
H -0.982 3.489 -0.069
C 1.101 -2.030 -0.073
H -0.820 1.632 1.539
H 0.762 3.573 1.413
H 2.269 2.892 -2.208
H -1.043 -3.861 0.539
C 2.219 2.170 0.653
H 2.253 3.482 2.347
P 0.199 1.801 -1.398
N 0.947 1.908 2.716
H 1.013 2.786 -3.451
C -3.953 1.317 -0.320
H 2.550 -4.309 -0.542
H -3.709 -0.715 -0.992
H 1.594 -0.163 1.587
Br -5.415 1.665 -1.541

Rotational constants (GHz): 0.227, 0.133, 0.109